Bond dissociation enthalpy by substituent, calculated (gas phase, 298.15 K, from a machine-learned potential, ±0.03 eV):

substituent,molecule,product,bond dissociation enthalpy (eV)
phenyl,NC(CCO)C(=O)NCc1ccccc1,[NH]C(CCO)C(=O)NCc1ccccc1 + [H],4.358
H,CNC(=O)C(N)CCO,CNC(=O)C([NH])CCO + [H],4.354
dihydroxyboryl,NC(CCO)C(=O)NCB(O)O,[NH]C(CCO)C(=O)NCB(O)O + [H],4.448
mercapto,NC(CCO)C(=O)NCS,[NH]C(CCO)C(=O)NCS + [H],4.358
hydroxy,NC(CCO)C(=O)NCO,[NH]C(CCO)C(=O)NCO + [H],4.358
phenoxy,NC(CCO)C(=O)NCOc1ccccc1,[NH]C(CCO)C(=O)NCOc1ccccc1 + [H],4.393